## Reaction enthalpies from bond strengths, computed (gas phase, 298.15 K, bond dissociation enthalpies in kcal/mol, ±0.5 kcal/mol)

COC(=O)C(C)C#N + hydrogen peroxide (OO) -> CC(O)C#N + COC(=O)O; broken C-C in COC(=O)C(C)C#N 81.3, O-O in hydrogen peroxide (OO) 50.1; formed C-O in CC(O)C#N 84.4, C-O in COC(=O)O 111.9; ΔH 131.4 - 196.3 = -64.9 kcal/mol

C#CCNC(=O)OC + hydrogen peroxide (OO) -> hydroxymethylacetylene (C#CCO) + COC(=O)NO; broken C-N in C#CCNC(=O)OC 82.2, O-O in hydrogen peroxide (OO) 50.1; formed C-O in hydroxymethylacetylene (C#CCO) 80.6, N-O in COC(=O)NO 67.8; ΔH 132.3 - 148.4 = -16.1 kcal/mol